# Heats of reaction, computed (gas phase, 298.15 K, ±0.8 kcal/mol)

reaction                                                                                                       type                                             ΔH (kcal/mol)
O=C(CBr)c1cccc(C(F)(F)F)c1 + nitric acid (O[N+](=O)[O-]) ⇌ O=C(CBr)c1cc(C(F)(F)F)ccc1[N+](=O)[O-] + water (O)  nitration of the aromatic ring with nitric acid  -23.3
O=C(CBr)c1cccc(C(F)(F)F)c1 + hydrogen chloride (Cl) ⇌ O=C(CCl)c1cccc(C(F)(F)F)c1 + hydrogen bromide (Br)       exchange of bromine for chlorine                 2.9
O=C(CBr)c1cccc(C(F)(F)F)c1 + methane (C) ⇌ Cc1cccc(C(=O)CBr)c1 + fluoroform (FC(F)F)                           exchange of groups with methane                  4.3
O=C(CBr)c1cccc(C(F)(F)F)c1 + methane (C) ⇌ bromoethane (CCBr) + O=Cc1cccc(C(F)(F)F)c1                          exchange of groups with methane                  4.8